## Effects of one substituent, computed (isolated molecules, 298.15 K, ±2 kJ/mol)

### Bond dissociation enthalpy

| substituent | molecule | product | bond dissociation enthalpy (kJ/mol) |
| --- | --- | --- | --- |
| propynyl | CC#CCSCBr | CC#C[CH]SCBr + [H] | 353.1 |
| vinyl | C=CCSCBr | C=C[CH]SCBr + [H] | 353.5 |
| ethynyl | C#CCSCBr | C#C[CH]SCBr + [H] | 354.6 |
| formyl | O=CCSCBr | O=C[CH]SCBr + [H] | 356.7 |
| 4-(trifluoromethyl)phenyl | FC(F)(F)c1ccc(CSCBr)cc1 | FC(F)(F)c1ccc([CH]SCBr)cc1 + [H] | 359.6 |
| phenyl | BrCSCc1ccccc1 | BrCS[CH]c1ccccc1 + [H] | 361.5 |
| acetyl | CC(=O)CSCBr | CC(=O)[CH]SCBr + [H] | 362.8 |
| cyano | N#CCSCBr | N#C[CH]SCBr + [H] | 365.1 |
| carboxy | O=C(O)CSCBr | O=C(O)[CH]SCBr + [H] | 367.2 |
| methoxycarbonyl | COC(=O)CSCBr | COC(=O)[CH]SCBr + [H] | 368.5 |
| amino | NCSCBr | N[CH]SCBr + [H] | 375.5 |
| carbamoyl | NC(=O)CSCBr | NC(=O)[CH]SCBr + [H] | 376.7 |
| dimethylamino | CN(C)CSCBr | CN(C)[CH]SCBr + [H] | 378.8 |
| acetamido | CC(=O)NCSCBr | CC(=O)N[CH]SCBr + [H] | 381.5 |
| methylthio | CSCSCBr | CS[CH]SCBr + [H] | 382.1 |
| mercapto | SCSCBr | S[CH]SCBr + [H] | 385.0 |
| hydroxy | OCSCBr | O[CH]SCBr + [H] | 386.8 |
| nitro | O=[N+]([O-])CSCBr | O=[N+]([O-])[CH]SCBr + [H] | 388.3 |
| chloromethyl | ClCCSCBr | ClC[CH]SCBr + [H] | 390.2 |
| phenoxy | BrCSCOc1ccccc1 | BrCS[CH]Oc1ccccc1 + [H] | 392.1 |
| carboxymethyl | O=C(O)CCSCBr | O=C(O)C[CH]SCBr + [H] | 392.6 |
| cyclopropyl | BrCSCC1CC1 | BrCS[CH]C1CC1 + [H] | 392.7 |
| methoxy | COCSCBr | CO[CH]SCBr + [H] | 392.8 |
| chloro | ClCSCBr | Cl[CH]SCBr + [H] | 393.2 |
| methyl | CCSCBr | C[CH]SCBr + [H] | 393.6 |
| tert-butyl | CC(C)(C)CSCBr | CC(C)(C)[CH]SCBr + [H] | 393.9 |
| ethyl | CCCSCBr | CC[CH]SCBr + [H] | 394.8 |
| isopropyl | CC(C)CSCBr | CC(C)[CH]SCBr + [H] | 395.6 |
| bromo | BrCSCBr | Br[CH]SCBr + [H] | 396.0 |
| methylsulfonyl | CS(=O)(=O)CSCBr | CS(=O)(=O)[CH]SCBr + [H] | 396.3 |
| hydroxymethyl | OCCSCBr | OC[CH]SCBr + [H] | 397.0 |
| aminomethyl | NCCSCBr | NC[CH]SCBr + [H] | 397.8 |
| H | CSCBr | [CH2]SCBr + [H] | 398.5 |
| acetoxy | CC(=O)OCSCBr | CC(=O)O[CH]SCBr + [H] | 400.2 |
| benzyl | BrCSCCc1ccccc1 | BrCS[CH]Cc1ccccc1 + [H] | 400.5 |
| trifluoromethyl | FC(F)(F)CSCBr | FC(F)(F)[CH]SCBr + [H] | 403.4 |
| fluoro | FCSCBr | F[CH]SCBr + [H] | 406.9 |

| substituent | molecule | product | bond dissociation enthalpy (kJ/mol) |
| --- | --- | --- | --- |
| acetyl | CC(=O)CCc1cccc(OC(C)=O)c1 | CC(=O)CCc1[c]c(OC(C)=O)ccc1 + [H] | 470.6 |
| hydroxy | CC(=O)Oc1cccc(CCO)c1 | CC(=O)Oc1[c]c(CCO)ccc1 + [H] | 471.0 |
| acetamido | CC(=O)NCCc1cccc(OC(C)=O)c1 | CC(=O)NCCc1[c]c(OC(C)=O)ccc1 + [H] | 471.4 |
| carbamoyl | CC(=O)Oc1cccc(CCC(N)=O)c1 | CC(=O)Oc1[c]c(CCC(N)=O)ccc1 + [H] | 471.8 |
| amino | CC(=O)Oc1cccc(CCN)c1 | CC(=O)Oc1[c]c(CCN)ccc1 + [H] | 472.4 |
| nitro | CC(=O)Oc1cccc(CC[N+](=O)[O-])c1 | CC(=O)Oc1[c]c(CC[N+](=O)[O-])ccc1 + [H] | 472.5 |
| cyano | CC(=O)Oc1cccc(CCC#N)c1 | CC(=O)Oc1[c]c(CCC#N)ccc1 + [H] | 472.6 |
| hydroxymethyl | CC(=O)Oc1cccc(CCCO)c1 | CC(=O)Oc1[c]c(CCCO)ccc1 + [H] | 472.8 |
| formyl | CC(=O)Oc1cccc(CCC=O)c1 | CC(=O)Oc1[c]c(CCC=O)ccc1 + [H] | 473.3 |
| vinyl | C=CCCc1cccc(OC(C)=O)c1 | C=CCCc1[c]c(OC(C)=O)ccc1 + [H] | 473.6 |
| trifluoromethyl | CC(=O)Oc1cccc(CCC(F)(F)F)c1 | CC(=O)Oc1[c]c(CCC(F)(F)F)ccc1 + [H] | 473.8 |
| isopropyl | CC(=O)Oc1cccc(CCC(C)C)c1 | CC(=O)Oc1[c]c(CCC(C)C)ccc1 + [H] | 473.9 |
| ethyl | CCCCc1cccc(OC(C)=O)c1 | CCCCc1[c]c(OC(C)=O)ccc1 + [H] | 474.0 |
| ethynyl | C#CCCc1cccc(OC(C)=O)c1 | C#CCCc1[c]c(OC(C)=O)ccc1 + [H] | 474.1 |
| H | CCc1cccc(OC(C)=O)c1 | CCc1[c]c(OC(C)=O)ccc1 + [H] | 474.5 |
| tert-butyl | CC(=O)Oc1cccc(CCC(C)(C)C)c1 | CC(=O)Oc1[c]c(CCC(C)(C)C)ccc1 + [H] | 474.6 |
| bromo | CC(=O)Oc1cccc(CCBr)c1 | CC(=O)Oc1[c]c(CCBr)ccc1 + [H] | 474.7 |
| chloro | CC(=O)Oc1cccc(CCCl)c1 | CC(=O)Oc1[c]c(CCCl)ccc1 + [H] | 474.7 |
| fluoro | CC(=O)Oc1cccc(CCF)c1 | CC(=O)Oc1[c]c(CCF)ccc1 + [H] | 474.8 |
| methoxy | COCCc1cccc(OC(C)=O)c1 | COCCc1[c]c(OC(C)=O)ccc1 + [H] | 474.9 |
| dimethylamino | CC(=O)Oc1cccc(CCN(C)C)c1 | CC(=O)Oc1[c]c(CCN(C)C)ccc1 + [H] | 475.0 |
| acetoxy | CC(=O)OCCc1cccc(OC(C)=O)c1 | CC(=O)OCCc1[c]c(OC(C)=O)ccc1 + [H] | 475.0 |
| methylsulfonyl | CC(=O)Oc1cccc(CCS(C)(=O)=O)c1 | CC(=O)Oc1[c]c(CCS(C)(=O)=O)ccc1 + [H] | 475.1 |
| methyl | CCCc1cccc(OC(C)=O)c1 | CCCc1[c]c(OC(C)=O)ccc1 + [H] | 475.2 |
| methylthio | CSCCc1cccc(OC(C)=O)c1 | CSCCc1[c]c(OC(C)=O)ccc1 + [H] | 475.6 |
| cyclopropyl | CC(=O)Oc1cccc(CCC2CC2)c1 | CC(=O)Oc1[c]c(CCC2CC2)ccc1 + [H] | 476.2 |
| mercapto | CC(=O)Oc1cccc(CCS)c1 | CC(=O)Oc1[c]c(CCS)ccc1 + [H] | 476.4 |
| phenyl | CC(=O)Oc1cccc(CCc2ccccc2)c1 | CC(=O)Oc1[c]c(CCc2ccccc2)ccc1 + [H] | 476.5 |
| aminomethyl | CC(=O)Oc1cccc(CCCN)c1 | CC(=O)Oc1[c]c(CCCN)ccc1 + [H] | 477.4 |
| methoxycarbonyl | COC(=O)CCc1cccc(OC(C)=O)c1 | COC(=O)CCc1[c]c(OC(C)=O)ccc1 + [H] | 477.8 |
| carboxy | CC(=O)Oc1cccc(CCC(=O)O)c1 | CC(=O)Oc1[c]c(CCC(=O)O)ccc1 + [H] | 479.2 |

### Proton affinity

| substituent | molecule | product | proton affinity (kJ/mol) |
| --- | --- | --- | --- |
| nitro | O=C(CC1CC1)NC[N+](=O)[O-] | O=[N+]([O-])CNC(=[OH+])CC1CC1 | 859.2 |
| cyano | N#CCNC(=O)CC1CC1 | N#CCNC(=[OH+])CC1CC1 | 868.6 |
| trifluoromethyl | O=C(CC1CC1)NCC(F)(F)F | [OH+]=C(CC1CC1)NCC(F)(F)F | 880.9 |
| chloro | O=C(CC1CC1)NCCl | [OH+]=C(CC1CC1)NCCl | 881.3 |
| bromo | O=C(CC1CC1)NCBr | [OH+]=C(CC1CC1)NCBr | 882.4 |
| fluoro | O=C(CC1CC1)NCF | [OH+]=C(CC1CC1)NCF | 886.5 |
| hydroxy | O=C(CC1CC1)NCO | OCNC(=[OH+])CC1CC1 | 890.4 |
| methylsulfonyl | CS(=O)(=O)CNC(=O)CC1CC1 | CS(=O)(=O)CNC(=[OH+])CC1CC1 | 893.8 |
| mercapto | O=C(CC1CC1)NCS | [OH+]=C(CC1CC1)NCS | 897.2 |
| phenoxy | O=C(CC1CC1)NCOc1ccccc1 | [OH+]=C(CC1CC1)NCOc1ccccc1 | 902.4 |
| methoxy | COCNC(=O)CC1CC1 | COCNC(=[OH+])CC1CC1 | 906.3 |
| ethynyl | C#CCNC(=O)CC1CC1 | C#CCNC(=[OH+])CC1CC1 | 906.6 |
| methylthio | CSCNC(=O)CC1CC1 | CSCNC(=[OH+])CC1CC1 | 909.0 |
| carboxy | O=C(O)CNC(=O)CC1CC1 | O=C(O)CNC(=[OH+])CC1CC1 | 909.7 |
| formyl | O=CCNC(=O)CC1CC1 | O=CCNC(=[OH+])CC1CC1 | 910.9 |
| acetyl | CC(=O)CNC(=O)CC1CC1 | CC(=O)CNC(=[OH+])CC1CC1 | 914.6 |
| H | CNC(=O)CC1CC1 | CNC(=[OH+])CC1CC1 | 916.5 |
| vinyl | C=CCNC(=O)CC1CC1 | C=CCNC(=[OH+])CC1CC1 | 919.8 |
| methoxycarbonyl | COC(=O)CNC(=O)CC1CC1 | COC(=O)CNC(=[OH+])CC1CC1 | 919.9 |
| 2-furyl | O=C(CC1CC1)NCc1ccco1 | [OH+]=C(CC1CC1)NCc1ccco1 | 920.3 |
| methyl | CCNC(=O)CC1CC1 | CCNC(=[OH+])CC1CC1 | 921.5 |
| ethyl | CCCNC(=O)CC1CC1 | CCCNC(=[OH+])CC1CC1 | 924.1 |
| isopropyl | CC(C)CNC(=O)CC1CC1 | CC(C)CNC(=[OH+])CC1CC1 | 925.2 |
| phenyl | O=C(CC1CC1)NCc1ccccc1 | [OH+]=C(CC1CC1)NCc1ccccc1 | 925.5 |
| acetoxy | CC(=O)OCNC(=O)CC1CC1 | CC(=O)OCNC(=[OH+])CC1CC1 | 925.5 |
| carbamoyl | NC(=O)CNC(=O)CC1CC1 | NC(=O)CNC(=[OH+])CC1CC1 | 925.6 |
| amino | NCNC(=O)CC1CC1 | NCNC(=[OH+])CC1CC1 | 927.2 |
| tert-butyl | CC(C)(C)CNC(=O)CC1CC1 | CC(C)(C)CNC(=[OH+])CC1CC1 | 928.2 |
| cyclopropyl | O=C(CC1CC1)NCC1CC1 | [OH+]=C(CC1CC1)NCC1CC1 | 929.2 |
| 4-aminophenyl | Nc1ccc(CNC(=O)CC2CC2)cc1 | Nc1ccc(CNC(=[OH+])CC2CC2)cc1 | 935.7 |
| benzyl | O=C(CC1CC1)NCCc1ccccc1 | [OH+]=C(CC1CC1)NCCc1ccccc1 | 936.9 |
| hydroxymethyl | O=C(CC1CC1)NCCO | OCCNC(=[OH+])CC1CC1 | 939.5 |
| acetamido | CC(=O)NCNC(=O)CC1CC1 | CC(=O)NCNC(=[OH+])CC1CC1 | 949.9 |